# Calculated reaction energies (gas phase, 298.15 K, machine-learned potential, ±0.7 kcal/mol)

reaction: heat of reaction (kcal/mol)
- C#Cc1cccnc1C(C)=O + [H][H] (hydrogen) → C=Cc1cccnc1C(C)=O: -42.3
- C#Cc1cccnc1C(C)=O + C#N (hydrogen cyanide) → C#Cc1cccnc1C(C)(O)C#N: -12.7
- C#Cc1cccnc1C(F)(F)F + O[N+](=O)[O-] (nitric acid) → C#Cc1cc([N+](=O)[O-])cnc1C(F)(F)F + O (water): -25.6
- C#Cc1cccnc1C(F)(F)F + O[N+](=O)[O-] (nitric acid) → C#Cc1ccc([N+](=O)[O-])nc1C(F)(F)F + O (water): -26.3
- C#Cc1cccnc1CN + C (methane) → C#C (acetylene) + Cc1cccnc1CN: 8.0
- C#Cc1cccnc1CN + C (methane) → C#Cc1cccnc1C + CN (methylamine): 4.0
- C#Cc1cccnc1F + ClCl (chlorine) → C#Cc1ccc(Cl)nc1F + Cl (hydrogen chloride): -29.5
- C#Cc1cccnc1F + [H][H] (hydrogen) → C=Cc1cccnc1F: -42.2
- C#Cc1cccnc1N(C)C + ClCl (chlorine) → C#Cc1cc(Cl)cnc1N(C)C + Cl (hydrogen chloride): -28.0
- C#Cc1cccnc1N(C)C + ClCl (chlorine) → C#Cc1c(Cl)ccnc1N(C)C + Cl (hydrogen chloride): -28.5
- C#Cc1cccnc1O + ClCl (chlorine) → C#Cc1ccc(Cl)nc1O + Cl (hydrogen chloride): -30.2
- C#Cc1cccnc1O + O[N+](=O)[O-] (nitric acid) → C#Cc1cc([N+](=O)[O-])cnc1O + O (water): -28.1
- C#Cc1cccnc1OC(C)=O + ClCl (chlorine) → C#Cc1cc(Cl)cnc1OC(C)=O + Cl (hydrogen chloride): -27.4
- C#Cc1cccnc1OC(C)=O + O[N+](=O)[O-] (nitric acid) → C#Cc1cc([N+](=O)[O-])cnc1OC(C)=O + O (water): -27.0
- C#Cc1ncccc1C(=O)OC + C (methane) → C#Cc1ncccc1C + COC=O (methyl formate): 4.1
- C#Cc1ncccc1C(=O)OC + ClCl (chlorine) → C#Cc1nc(Cl)ccc1C(=O)OC + Cl (hydrogen chloride): -30.4